Conformers (calculated, gas phase, atoms numbered as in the SMILES, hydrogens last, ±0.1 kcal/mol)

**CC(=O)[C@@H](Cl)C[Si](C)(C)C**

conformer: shape | relative energy (kcal/mol)
1: C1-C2-C4-Cl5 -48°; C2-C4-C6-Si7 59°; C4-C6-Si7-C8 -78° | 0.00
2: C1-C2-C4-Cl5 -40°; C2-C4-C6-Si7 175°; C4-C6-Si7-C8 87° | 0.60
3: C1-C2-C4-Cl5 78°; C2-C4-C6-Si7 77°; C4-C6-Si7-C8 -53° | 0.69
4: C1-C2-C4-Cl5 37°; C2-C4-C6-Si7 -70°; C4-C6-Si7-C8 30° | 1.08
5: C1-C2-C4-Cl5 69°; C2-C4-C6-Si7 180°; C4-C6-Si7-C8 -156° | 1.29

**O=C[C@@H](/C=C/c1ccc(C(F)(F)F)cc1)B(O)O**

1: O1-C2-C3-C4 -120°; C2-C3-C4-C5 27°; C4-C5-C6-C7 -169°; C8-C9-C10-F11 121°; C2-C3-B16-O17 -6°; hydrogen bond O17-H···O1 1.90 Å | 0.00
2: O1-C2-C3-C4 -177°; C2-C3-C4-C5 -110°; C4-C5-C6-C7 19°; C8-C9-C10-F11 155°; C2-C3-B16-O17 -147°; hydrogen bond O18-H···O1 1.97 Å | 0.22
3: O1-C2-C3-C4 173°; C2-C3-C4-C5 63°; C4-C5-C6-C7 -166°; C8-C9-C10-F11 96°; C2-C3-B16-O17 41°; hydrogen bond O17-H···O1 2.04 Å | 2.05

**O=C[C@@H](/C=C\c1ccc(C(F)(F)F)cc1)B(O)O**

1: O1-C2-C3-C4 -87°; C2-C3-C4-C5 -126°; C4-C5-C6-C7 138°; C8-C9-C10-F11 84°; C2-C3-B16-O17 158°; hydrogen bond O18-H···O1 1.93 Å | 0.00
2: O1-C2-C3-C4 -174°; C2-C3-C4-C5 47°; C4-C5-C6-C7 44°; C8-C9-C10-F11 116°; C2-C3-B16-O17 32°; hydrogen bond O17-H···O1 1.95 Å | 2.56
3: O1-C2-C3-C4 125°; C2-C3-C4-C5 -106°; C4-C5-C6-C7 -141°; C8-C9-C10-F11 -146°; C2-C3-B16-O17 114° | 3.65
4: O1-C2-C3-C4 129°; C2-C3-C4-C5 96°; C4-C5-C6-C7 136°; C8-C9-C10-F11 161°; C2-C3-B16-O17 -174° | 5.32

**NC[C@@H]1[C@H](/C=N/O)CSCC[C@H]1S(=O)(=O)Nc1ccccc1**

1: H23-N1-C2-C3 -66°; N1-C2-C3-C4 -56°; C3-C4-C5-N6 76°; C5-N6-O7-H30 180°; C11-C12-S13-O14 -45° | 0.00
2: H23-N1-C2-C3 -180°; N1-C2-C3-C4 -169°; C3-C4-C5-N6 -6°; C5-N6-O7-H30 -177°; C11-C12-S13-O14 60° | 1.18
3: H23-N1-C2-C3 50°; N1-C2-C3-C4 -161°; C3-C4-C5-N6 -121°; C5-N6-O7-H30 -180°; C11-C12-S13-O14 -179° | 1.76
4: H23-N1-C2-C3 -178°; N1-C2-C3-C4 -128°; C3-C4-C5-N6 2°; C5-N6-O7-H30 -177°; C11-C12-S13-O14 -55°; hydrogen bond N16-H···N1 1.90 Å | 3.25
5: H23-N1-C2-C3 67°; N1-C2-C3-C4 -53°; C3-C4-C5-N6 114°; C5-N6-O7-H30 179°; C11-C12-S13-O14 63° | 3.62

**NC[C@@H]1[C@H](/C=N\O)CSCC[C@@H]1S(=O)(=O)Nc1ccccc1**

1: H23-N1-C2-C3 -177°; N1-C2-C3-C4 71°; C3-C4-C5-N6 100°; C5-N6-O7-H30 175°; C11-C12-S13-O14 36°; hydrogen bond N16-H···N1 1.90 Å | 0.00
2: H23-N1-C2-C3 86°; N1-C2-C3-C4 82°; C3-C4-C5-N6 153°; C5-N6-O7-H30 -178°; C11-C12-S13-O14 -50°; hydrogen bond N1-H···O14 2.18 Å | 0.80
3: H23-N1-C2-C3 145°; N1-C2-C3-C4 -180°; C3-C4-C5-N6 102°; C5-N6-O7-H30 178°; C11-C12-S13-O14 172° | 0.80
4: H23-N1-C2-C3 154°; N1-C2-C3-C4 58°; C3-C4-C5-N6 117°; C5-N6-O7-H30 176°; C11-C12-S13-O14 39°; hydrogen bond N1-H···O7 2.25 Å; hydrogen bond N16-H···N1 2.04 Å | 1.39
5: H23-N1-C2-C3 -74°; N1-C2-C3-C4 -62°; C3-C4-C5-N6 156°; C5-N6-O7-H30 -178°; C11-C12-S13-O14 174° | 1.41

**NC[C@@H]1[C@H](/C=N\O)CSCC[C@H]1S(=O)(=O)Nc1ccccc1**

1: H23-N1-C2-C3 171°; N1-C2-C3-C4 -160°; C3-C4-C5-N6 77°; C5-N6-O7-H30 -179°; C11-C12-S13-O14 106°; hydrogen bond N16-H···N1 1.98 Å | 0.00
2: H23-N1-C2-C3 56°; N1-C2-C3-C4 -169°; C3-C4-C5-N6 160°; C5-N6-O7-H30 -177°; C11-C12-S13-O14 -177° | 2.30
3: H23-N1-C2-C3 177°; N1-C2-C3-C4 -58°; C3-C4-C5-N6 95°; C5-N6-O7-H30 176°; C11-C12-S13-O14 -54° | 3.25
4: H23-N1-C2-C3 169°; N1-C2-C3-C4 -64°; C3-C4-C5-N6 160°; C5-N6-O7-H30 -177°; C11-C12-S13-O14 49° | 3.59
5: H23-N1-C2-C3 69°; N1-C2-C3-C4 -59°; C3-C4-C5-N6 103°; C5-N6-O7-H30 178°; C11-C12-S13-O14 -29°; hydrogen bond N1-H···O7 2.26 Å | 3.85